**Geometry of C(=C\C1CC1)/CC1CCC1, C10H16 (calculated, isolated molecules, Å, at the energy minimum)**

Rotational constants (GHz): 3.136, 0.538, 0.505

26
C10H16
H -0.3296 1.3716 -2.7883
C 0.7772 1.9138 -0.8823
C 0.0806 -3.6719 1.5406
C -0.3485 -2.2422 1.3187
H 1.0036 -3.9849 1.0753
H -0.8426 3.6971 -2.0028
H 2.3150 1.2896 0.4636
C 0.6869 -0.0599 0.7102
H -1.0049 0.7207 -1.2793
H 0.9951 -1.8357 -0.3492
C 1.5419 0.8171 -0.1504
H 1.4772 2.4784 -1.5024
C -1.0831 2.9072 -1.2926
C 0.4962 -1.3631 0.4942
H 0.3428 3.8598 0.2002
C -0.4679 1.5580 -1.7250
H -0.8531 -1.7608 2.1451
C -0.1043 2.9134 -0.0978
H 2.0595 0.1949 -0.8851
H -0.1143 -4.1076 2.5082
H -2.0766 -3.6146 1.0080
H 0.1886 0.4027 1.5566
H -0.9479 -3.4859 -0.4147
C -1.0872 -3.3755 0.6504
H -0.5563 2.4418 0.7745
H -2.1482 2.9360 -1.0756